Bond lengths and angles of COC(=O)c1cnc(O)cn1, calculated (gas phase, atoms numbered as in the SMILES, hydrogens last)

| bond | length (Å) |
| --- | --- |
| C1-O2 | 1.432 |
| O2-C3 | 1.330 |
| C3=O4 | 1.208 |
| C3-C5 | 1.490 |
| C5:C6 | 1.386 |
| C6:N7 | 1.339 |
| N7:C8 | 1.318 |
| C8-O9 | 1.340 |
| C8:C10 | 1.405 |
| C10:N11 | 1.318 |
| N11:C5 | 1.343 |

| angle | value (degrees) |
| --- | --- |
| C1-O2-C3 | 114.1 |
| O2-C3-O4 | 124.3 |
| O2-C3-C5 | 112.9 |
| O4-C3-C5 | 122.7 |
| C3-C5-C6 | 118.5 |
| C3-C5-N11 | 119.8 |
| C6-C5-N11 | 121.7 |
| C5-C6-N7 | 121.8 |
| C6-N7-C8 | 116.0 |
| N7-C8-O9 | 118.7 |
| N7-C8-C10 | 122.8 |
| O9-C8-C10 | 118.5 |
| C8-C10-N11 | 120.9 |
| C10-N11-C5 | 116.8 |